Computed isomers (isolated molecules, 298.15 K)

C16H29NO2S (±4 kJ/mol)

isomer: ΔH relative to the lowest isomer listed (kJ/mol)
- CC(=O)N[C@H]1CSC[C@H]2CCCCO[C@@]2(C(C)(C)C)C1: 0
- NS(=O)(=O)[C@H]1CCCCC[C@H](/C=C/C2CCCCC2)C1: 20
- CO[C@H]1CSC[C@]2(C(C)(C)C)O[C@@H]3CN(C)CC[C@@H]3[C@@H]12: 113
- CO[C@H]1C[C@H]1[C@@H](COC(C)C)S[C@@H]1CCC[C@@H]2NC[C@H]12: 259

C7H10N2O2 (±2 kJ/mol)

- CC#CCC(=O)NCC(N)=O: 72
- C#CCNC(=O)CNC(C)=O: 118
- C#CCC(=O)NCNC(C)=O: 97
- C#CCCC(=O)NCC(N)=O: 90
- NCNC(=O)Cc1ccco1: 47
- CC(=O)CC(=O)NCCC#N: 0

C12H23NOS (±1 kJ/mol)

- N[C@H]1CCC[C@H]1[C@H](O)[C@H]1CCCCSC1: 4
- N[C@H]1CCC[C@H]1[C@@H](O)[C@H]1CCCCSC1: 1
- N[C@H]1CCC[C@H]1[C@H](O)[C@@H]1CCCCSC1: 0
- N[C@H]1CCC[C@@H]1[C@H](O)[C@@H]1CCCCSC1: 1

C13H19NO2 (±1.1 kJ/mol)

- CO/C(CCCO)=N\CCc1ccccc1: 15
- CO/C(CCCO)=N/CCc1ccccc1: 0

C15H15BrClN3O3S (±1.4 kJ/mol)

- O=C(OCCl)c1nccc(OC[C@H]2Cc3cn[nH]c3C[C@H]2S)c1Br: 1
- O=C(OCCl)c1nccc(OC[C@H]2Cc3cn[nH]c3C[C@@H]2S)c1Br: 0

C6H13ClO2S (±1.9 kJ/mol)

- C[S@](=O)CC[C@@H](Cl)CCO: 48
- CCCC[C@H](Cl)S(C)(=O)=O: 7
- CS(=O)(=O)CCCCCCl: 0
- CC(C)C[C@H](Cl)S(C)(=O)=O: 0

C9H14O2S (±2 kJ/mol)

- CC(=O)[C@H]1CO[C@@H]2CCSC[C@@H]21: 100
- O=C(O)[C@H]1CCS[C@H]2CCC[C@@H]21: 0
- O=C[C@H]1CCSC[C@H]2OCC[C@H]12: 146
- CC(=O)[C@]12CCCC[C@H]1SCO2: 89

C3H10N2O4S2 (±2 kJ/mol)

- CS(=O)(=O)CS(=O)(=O)NCN: 0
- CS(=O)(=O)CNS(=O)(=O)CN: 5